# Enthalpies of homolysis, computed (gas phase, 298.15 K, from a machine-learned potential, ±0.02 eV)

## C1CC2SCNCC2N1

| bond | radicals formed | enthalpy of homolysis (eV) |
| --- | --- | --- |
| C-H | C1CC2SCNC[C]2N1 + [H] (hydrogen atom) | 3.833 |
| C-H | [CH]1NCC2NCCC2S1 + [H] (hydrogen atom) | 3.882 |
| C-H | C1C[C]2SCNCC2N1 + [H] (hydrogen atom) | 3.960 |
| C-H | [CH]1CC2SCNCC2N1 + [H] (hydrogen atom) | 3.961 |
| N-H | C1CC2SCNCC2[N]1 + [H] (hydrogen atom) | 3.963 |
| C-H | [CH]1NCSC2CCNC12 + [H] (hydrogen atom) | 4.054 |
| N-H | C1CC2SC[N]CC2N1 + [H] (hydrogen atom) | 4.181 |
| C-H | [CH]1CNC2CNCSC12 + [H] (hydrogen atom) | 4.261 |

## CN1CCC(Br)CC1

| bond | radicals formed | enthalpy of homolysis (eV) |
| --- | --- | --- |
| C-Br | CN1CC[CH]CC1 + [Br] (bromine atom) | 3.129 |
| C-N | [CH3] (methyl radical) + BrC1CC[N]CC1 | 3.513 |
| C-H | CN1[CH]CC(Br)CC1 + [H] (hydrogen atom) | 3.991 |
| C-H | [CH2]N1CCC(Br)CC1 + [H] (hydrogen atom) | 4.035 |
| C-H | CN1C[CH]C(Br)CC1 + [H] (hydrogen atom) | 4.223 |
| C-H | CN1CC[C](Br)CC1 + [H] (hydrogen atom) | 4.235 |

## CC(=O)Nc1csnn1

| bond | radicals formed | enthalpy of homolysis (eV) |
| --- | --- | --- |
| C-N | C[C]=O (acetyl radical) + [NH]c1csnn1 | 3.710 |
| C-C | [CH3] (methyl radical) + O=[C]Nc1csnn1 | 3.917 |
| C-H | [CH2]C(=O)Nc1csnn1 + [H] (hydrogen atom) | 4.250 |
| N-H | CC(=O)[N]c1csnn1 + [H] (hydrogen atom) | 4.364 |
| C-N | CC([NH])=O + [c]1csnn1 | 5.056 |
| C-H | CC(=O)Nc1[c]snn1 + [H] (hydrogen atom) | 5.181 |

## N[SiH2]CCCO

| bond | radicals formed | enthalpy of homolysis (eV) |
| --- | --- | --- |
| C-C | [CH2]C[SiH2]N + [CH2]O | 3.718 |
| C-C | [CH2][SiH2]N + [CH2]CO | 3.833 |
| C-Si | N[SiH2] + [CH2]CCO | 3.848 |
| Si-H | N[SiH]CCCO + [H] (hydrogen atom) | 4.001 |
| C-H | N[SiH2]CC[CH]O + [H] (hydrogen atom) | 4.077 |
| C-H | N[SiH2][CH]CCO + [H] (hydrogen atom) | 4.175 |
| C-O | [CH2]CC[SiH2]N + [OH] (hydroxyl radical) | 4.178 |
| C-H | N[SiH2]C[CH]CO + [H] (hydrogen atom) | 4.179 |
| O-H | N[SiH2]CCC[O] + [H] (hydrogen atom) | 4.593 |
| N-Si | [NH2] (amino radical) + OCCC[SiH2] | 4.681 |
| N-H | [NH][SiH2]CCCO + [H] (hydrogen atom) | 4.775 |

## O=CC1CCC(CO)C1

| bond | radicals formed | enthalpy of homolysis (eV) |
| --- | --- | --- |
| C-C | [CH]=O (formyl radical) + OCC1C[CH]CC1 | 3.580 |
| C-C | O=CC1C[CH]CC1 + [CH2]O | 3.709 |
| C-H | O=C[C]1CCC(CO)C1 + [H] (hydrogen atom) | 3.796 |
| C-H | O=[C]C1CCC(CO)C1 + [H] (hydrogen atom) | 3.922 |
| C-H | O=CC1CCC([CH]O)C1 + [H] (hydrogen atom) | 4.053 |
| C-O | [CH2]C1CCC(C=O)C1 + [OH] (hydroxyl radical) | 4.156 |
| C-H | O=CC1CC[C](CO)C1 + [H] (hydrogen atom) | 4.158 |
| C-H | O=CC1[CH]C(CO)CC1 + [H] (hydrogen atom) | 4.218 |
| C-H | O=CC1[CH]CC(CO)C1 + [H] (hydrogen atom) | 4.244 |
| C-H | O=CC1C[CH]C(CO)C1 + [H] (hydrogen atom) | 4.273 |
| O-H | [O]CC1CCC(C=O)C1 + [H] (hydrogen atom) | 4.619 |

## C#Cc1cocc1SC

| bond | radicals formed | enthalpy of homolysis (eV) |
| --- | --- | --- |
| C-S | C#Cc1cocc1[S] + [CH3] (methyl radical) | 2.866 |
| C-S | C#Cc1[c]coc1 + C[S] | 4.080 |
| C-H | C#Cc1cocc1S[CH2] + [H] (hydrogen atom) | 4.138 |
| C-H | C#Cc1[c]occ1SC + [H] (hydrogen atom) | 5.203 |
| C-H | C#Cc1co[c]c1SC + [H] (hydrogen atom) | 5.243 |
| C-H | [C]#Cc1cocc1SC + [H] (hydrogen atom) | 5.601 |
| C-C | [C]#C + CSc1[c]coc1 | 6.408 |